Geometry and vibrations, calculated (isolated molecules, Å, at the energy minimum):

CS(=O)(=O)[C@@](N)(O)Cc1ccc([N+](=O)[O-])cc1, C9H12N2O5S:

Vibrational wavenumbers, cm⁻¹: 29, 41, 46, 58, 76, 129, 149, 175, 205, 224, 271, 287, 306, 317, 333, 353, 375, 405, 420, 427, 447, 485, 517, 518, 529, 566, 640, 647, 694, 731, 775, 792, 820, 850, 857, 872, 887, 909, 954, 975, 985, 987, 1000, 1037, 1083, 1125, 1134, 1157, 1199, 1200, 1222, 1234, 1282, 1338, 1340, 1347, 1355, 1369, 1386, 1439, 1451, 1454, 1464, 1482, 1535, 1586, 1649, 1651, 1656, 3068, 3076, 3135, 3168, 3186, 3199, 3208, 3235, 3236, 3494, 3582, 3756
Zero-point energy: 578 kJ/mol
Entropy at 298.15 K (vibrations below 60 cm^-1 counted as 60): 542.2 J/(mol K)
Rotational constants (GHz): 1.397, 0.172, 0.166

29
CS(=O)(=O)[C@@](N)(O)Cc1ccc([N+](=O)[O-])cc1 C9H12N2O5S
N 0.77 -1.80 0.21
H 1.46 1.36 -0.68
O 1.78 0.01 1.43
S 3.16 -0.99 -0.50
C -3.08 1.36 0.79
O -4.52 2.42 2.25
H -3.83 0.05 -0.73
C -0.72 1.68 0.91
H -0.17 -1.63 0.55
H -2.14 2.63 2.23
H 2.31 -2.83 -1.70
O 3.73 -1.85 0.51
N -4.43 1.65 1.30
C 1.51 -0.58 0.18
H -1.55 -0.45 -1.60
H 3.88 -2.21 -2.30
H 0.14 2.13 1.37
O -5.38 1.11 0.75
C -1.99 1.96 1.40
H 0.76 0.11 -1.70
C 0.82 0.48 -0.68
H 2.38 -1.34 -2.69
O 3.83 0.22 -0.87
H 2.36 -0.59 1.91
C 2.89 -1.95 -1.95
C -0.55 0.81 -0.17
H 1.22 -2.47 0.82
C -2.95 0.49 -0.28
C -1.68 0.22 -0.76

C=CN1CCN(C#N)CC1, C7H11N3:

Vibrational wavenumbers, cm⁻¹: 62, 124, 141, 190, 255, 267, 292, 344, 390, 478, 507, 549, 597, 619, 713, 772, 786, 839, 868, 970, 996, 1005, 1028, 1082, 1089, 1124, 1186, 1192, 1205, 1234, 1271, 1309, 1330, 1358, 1372, 1381, 1403, 1421, 1439, 1467, 1492, 1495, 1500, 1509, 1684, 2277, 2974, 2977, 3014, 3015, 3096, 3102, 3122, 3123, 3166, 3179, 3267
Zero-point energy: 470 kJ/mol
Entropy at 298.15 K (vibrations below 60 cm^-1 counted as 60): 395.0 J/(mol K)
Rotational constants (GHz): 4.243, 0.730, 0.643

21
C=CN1CCN(C#N)CC1 C7H11N3
H -1.75 1.12 -0.10
H 1.49 -0.36 -1.16
C -1.18 -0.82 -1.75
C 0.85 -0.95 -0.50
H -2.53 -0.49 -3.31
C 1.87 0.85 2.50
C -0.69 0.87 -0.10
N 1.21 0.54 1.38
H 0.80 -1.53 1.57
C 1.36 -0.85 0.92
H 0.88 -1.99 -0.82
H -0.80 0.40 2.00
C -2.05 -0.07 -2.44
H -0.17 1.58 -0.75
H 2.42 -1.11 0.96
C -0.18 1.00 1.32
N 2.46 1.13 3.46
H -0.94 -1.81 -2.10
H -0.21 2.04 1.64
H -2.32 0.94 -2.16
N -0.53 -0.49 -0.57

N#CC[C@@H]1C=CCC[C@@H]1[C@H]1CO1, C10H13NO:

Vibrational wavenumbers, cm⁻¹: 70, 86, 94, 114, 170, 178, 267, 289, 332, 345, 375, 412, 441, 535, 579, 627, 691, 766, 807, 843, 860, 878, 925, 950, 959, 976, 984, 997, 1032, 1082, 1096, 1105, 1115, 1140, 1160, 1183, 1197, 1226, 1243, 1256, 1283, 1292, 1321, 1330, 1359, 1372, 1385, 1388, 1437, 1466, 1470, 1488, 1500, 1534, 1701, 2295, 3013, 3018, 3035, 3045, 3069, 3071, 3088, 3110, 3118, 3133, 3153, 3175, 3206
Zero-point energy: 558 kJ/mol
Entropy at 298.15 K (vibrations below 60 cm^-1 counted as 60): 435.4 J/(mol K)
Rotational constants (GHz): 1.253, 0.767, 0.533

25
N#CC[C@@H]1C=CCC[C@@H]1[C@H]1CO1 C10H13NO
H 2.02 0.87 -2.46
H 1.31 -0.65 1.03
H 2.48 0.22 -0.91
C -1.08 -0.23 -0.41
H 1.36 -1.53 -2.52
H -1.84 0.32 -0.98
C -2.84 -1.91 0.05
H 2.11 0.76 2.94
C -0.15 0.81 0.23
C -0.32 -1.12 -1.36
C 0.72 0.21 1.31
C 1.19 1.02 2.43
H -0.81 -2.05 -1.65
C 1.61 0.44 -1.54
O 0.12 0.08 2.60
H 1.30 2.27 -0.43
H -2.31 -0.39 1.37
H -1.13 -1.68 1.22
N -3.64 -2.57 -0.47
H 0.04 1.91 -1.60
C 0.88 -0.83 -1.86
C 0.70 1.46 -0.85
H 0.88 2.06 2.48
H -0.77 1.57 0.72
C -1.83 -1.05 0.65